## Calculated effects of one substituent (gas phase, 298.15 K, ±2 kJ/mol)

### Bond dissociation enthalpy

substituent: molecule; product; bond dissociation enthalpy (kJ/mol)
dimethylamino: CN(C)c1ccc2cc(C(F)(F)F)oc2c1; CN(C)c1[c]c2oc(C(F)(F)F)cc2cc1 + [H]; 478.9
ethynyl: C#Cc1ccc2cc(C(F)(F)F)oc2c1; C#Cc1[c]c2oc(C(F)(F)F)cc2cc1 + [H]; 488.9
fluoro: Fc1ccc2cc(C(F)(F)F)oc2c1; Fc1[c]c2oc(C(F)(F)F)cc2cc1 + [H]; 494.9
acetoxy: CC(=O)Oc1ccc2cc(C(F)(F)F)oc2c1; CC(=O)Oc1[c]c2oc(C(F)(F)F)cc2cc1 + [H]; 492.4
methoxy: COc1ccc2cc(C(F)(F)F)oc2c1; COc1[c]c2oc(C(F)(F)F)cc2cc1 + [H]; 484.3
bromo: FC(F)(F)c1cc2ccc(Br)cc2o1; FC(F)(F)c1cc2ccc(Br)[c]c2o1 + [H]; 488.6
carboxy: O=C(O)c1ccc2cc(C(F)(F)F)oc2c1; O=C(O)c1[c]c2oc(C(F)(F)F)cc2cc1 + [H]; 488.2
acetamido: CC(=O)Nc1ccc2cc(C(F)(F)F)oc2c1; CC(=O)Nc1[c]c2oc(C(F)(F)F)cc2cc1 + [H]; 484.4
nitro: O=[N+]([O-])c1ccc2cc(C(F)(F)F)oc2c1; O=[N+]([O-])c1[c]c2oc(C(F)(F)F)cc2cc1 + [H]; 495.6
methylsulfonyl: CS(=O)(=O)c1ccc2cc(C(F)(F)F)oc2c1; CS(=O)(=O)c1[c]c2oc(C(F)(F)F)cc2cc1 + [H]; 490.9
vinyl: C=Cc1ccc2cc(C(F)(F)F)oc2c1; C=Cc1[c]c2oc(C(F)(F)F)cc2cc1 + [H]; 482.2
isopropyl: CC(C)c1ccc2cc(C(F)(F)F)oc2c1; CC(C)c1[c]c2oc(C(F)(F)F)cc2cc1 + [H]; 481.0

### Deprotonation enthalpy

substituent: molecule; product; deprotonation enthalpy (kJ/mol)
nitro: CC(C[N+](=O)[O-])CS(C)(=O)=O; CC([CH-][N+](=O)[O-])CS(C)(=O)=O; 1423.6
carbamoyl: CC(CC(N)=O)CS(C)(=O)=O; CC([CH-]C(N)=O)CS(C)(=O)=O; 1505.6
carboxy: CC(CC(=O)O)CS(C)(=O)=O; CC([CH-]C(=O)O)CS(C)(=O)=O; 1477.9
methoxycarbonyl: COC(=O)CC(C)CS(C)(=O)=O; COC(=O)[CH-]C(C)CS(C)(=O)=O; 1493.2
acetyl: CC(=O)CC(C)CS(C)(=O)=O; CC(=O)[CH-]C(C)CS(C)(=O)=O; 1470.5
cyano: CC(CC#N)CS(C)(=O)=O; CC([CH-]C#N)CS(C)(=O)=O; 1501.9
formyl: CC(CC=O)CS(C)(=O)=O; CC([CH-]C=O)CS(C)(=O)=O; 1455.0